Calculated positions (Å), relaxed molecules. Atoms in the order of the SMILES, hydrogens last

atom,x (Å),y (Å),z (Å)
Si1,1.350,2.475,1.614
C2,1.114,0.977,0.498
Cl3,2.683,0.721,-0.362
C4,0.711,-0.284,1.247
C5,0.463,-1.487,0.333
C6,-0.620,-1.237,-0.648
C7,-0.648,-1.112,-2.000
C8,-2.007,-0.820,-2.354
C9,-2.696,-0.784,-1.190
O10,-1.870,-1.033,-0.136
H11,1.750,3.642,0.811
H12,2.388,2.157,2.610
H13,0.073,2.755,2.303
H14,0.392,1.190,-0.290
H15,-0.206,-0.062,1.799
H16,1.482,-0.535,1.978
H17,1.372,-1.727,-0.218
H18,0.212,-2.354,0.947
H19,0.197,-1.213,-2.657
H20,-2.410,-0.660,-3.337
H21,-3.728,-0.608,-0.946

Bonds of each atom but hydrogen, with their lengths:
Si1: C2 1.883, H11 1.472, H12 1.473, H13 1.478
C2: Si1 1.883, Cl3 1.807, C4 1.521, H14 1.090
Cl3: C2 1.807
C4: C2 1.521, C5 1.531, H15 1.093, H16 1.092
C5: C4 1.531, C6 1.482, H17 1.090, H18 1.092
C6: C5 1.482, C7 1.358, O10 1.366
C7: C6 1.358, C8 1.434, H19 1.075
C8: C7 1.434, C9 1.353, H20 1.074
C9: C8 1.353, O10 1.362, H21 1.075
O10: C6 1.366, C9 1.362

Aromatic bonds: C6:C7, C6:O10, C7:C8, C8:C9, C9:O10

SMILES: [SiH3][C@@H](Cl)CCc1ccco1


atom,x (Å),y (Å),z (Å)
O1,4.896,-2.105,-4.705
C2,3.962,-1.698,-4.049
C3,4.018,-1.445,-2.610
C4,2.932,-0.993,-1.952
C5,2.891,-0.713,-0.539
C6,1.782,-0.263,0.084
C7,1.750,0.054,1.493
C8,0.673,0.453,2.201
C9,-0.711,0.557,1.723
C10,-1.293,-0.407,0.895
C11,-2.609,-0.278,0.468
C12,-3.358,0.820,0.868
C13,-4.789,0.972,0.445
F14,-5.629,0.789,1.473
F15,-5.133,0.099,-0.505
F16,-5.032,2.200,-0.033
C17,-2.804,1.780,1.710
C18,-1.495,1.641,2.139
H19,2.985,-1.492,-4.522
H20,4.957,-1.635,-2.105
H21,2.019,-0.823,-2.516
H22,3.799,-0.877,0.031
H23,0.884,-0.101,-0.501
H24,2.701,0.011,2.011
H25,0.834,0.756,3.229
H26,-0.724,-1.281,0.613
H27,-3.051,-1.032,-0.167
H28,-3.395,2.628,2.024
H29,-1.062,2.386,2.794

Bonds of each atom but hydrogen, with their lengths:
O1: C2 1.212
C2: O1 1.212, C3 1.462, H19 1.105
C3: C2 1.462, C4 1.348, H20 1.083
C4: C3 1.348, C5 1.441, H21 1.087
C5: C4 1.441, C6 1.349, H22 1.085
C6: C5 1.349, C7 1.445, H23 1.084
C7: C6 1.445, C8 1.349, H24 1.084
C8: C7 1.349, C9 1.468, H25 1.084
C9: C8 1.468, C10 1.398, C18 1.401
C10: C9 1.398, C11 1.390, H26 1.080
C11: C10 1.390, C12 1.388, H27 1.080
C12: C11 1.388, C13 1.500, C17 1.392
C13: C12 1.500, F14 1.340, F15 1.335, F16 1.340
F14: C13 1.340
F15: C13 1.335
F16: C13 1.340
C17: C12 1.392, C18 1.385, H28 1.080
C18: C9 1.401, C17 1.385, H29 1.082

Double bonds: O1=C2, C3=C4, C5=C6, C7=C8
Aromatic bonds: C9:C10, C9:C18, C10:C11, C11:C12, C12:C17, C17:C18

SMILES: O=C/C=C/C=C/C=C\c1ccc(C(F)(F)F)cc1


atom,x (Å),y (Å),z (Å)
N1,1.551,2.035,3.606
C2,0.754,1.438,3.019
C3,-0.262,0.709,2.262
C4,0.288,0.033,1.013
Br5,1.586,-1.330,1.548
C6,-0.826,-0.581,0.192
C7,-0.376,-1.263,-1.096
C8,0.516,-0.397,-1.973
N9,-0.109,0.904,-2.218
H10,-1.031,1.421,1.955
H11,-0.729,-0.029,2.913
H12,0.859,0.744,0.425
H13,-1.506,0.237,-0.057
H14,-1.376,-1.293,0.811
H15,0.158,-2.186,-0.861
H16,-1.268,-1.551,-1.658
H17,0.747,-0.951,-2.889
H18,1.467,-0.221,-1.468
H19,0.507,1.495,-2.758
H20,-0.949,0.787,-2.770

Bonds of each atom but hydrogen, with their lengths:
N1: C2 1.156
C2: N1 1.156, C3 1.462
C3: C2 1.462, C4 1.523, H10 1.092, H11 1.089
C4: C3 1.523, Br5 1.957, C6 1.514, H12 1.085
Br5: C4 1.957
C6: C4 1.514, C7 1.525, H13 1.092, H14 1.092
C7: C6 1.525, C8 1.521, H15 1.092, H16 1.093
C8: C7 1.521, N9 1.464, H17 1.095, H18 1.091
N9: C8 1.464, H19 1.010, H20 1.012

Triple bond: N1#C2

SMILES: N#CC[C@@H](Br)CCCN